# Reaction energies (calculated, gas phase, 298.15 K, ±5 kJ/mol)

reaction: type | reaction enthalpy (kJ/mol) | ΔG (kJ/mol) | log10 K
- COC1CC(O)(NC(=O)c2nnc[nH]2)CC1NCc1ccnnn1 + O[N+](=O)[O-] → COC1CC(O)(NC(=O)c2nnc([N+](=O)[O-])[nH]2)CC1NCc1ccnnn1 + O: nitration of the aromatic ring with nitric acid | -67.5 | -62.7 | 11.0
- COC1CC(O)([N+](=O)[O-])c2nnc(N(C)c3cnn[nH]3)nc2O1 + ClCl → COC1(Cl)CC(O)([N+](=O)[O-])c2nnc(N(C)c3cnn[nH]3)nc2O1 + Cl: chlorination of a saturated carbon | -122.2 | -118.7 | 20.8
- COC1CC(O)CCC([Si](C)(C)C[N+](=O)[O-])C1 + ClCl → COC1CC(O)CC(Cl)C([Si](C)(C)C[N+](=O)[O-])C1 + Cl: chlorination of a saturated carbon | -127.1 | -126.0 | 22.1
- COC1CC(OC(F)(F)F)CO1 + ClCl → COC1CC(Cl)(OC(F)(F)F)CO1 + Cl: chlorination of a saturated carbon | -109.4 | -104.5 | 18.3